Interaction energies, calculated (gas phase, molecules kept rigid in the shapes that they have in contact, zero with the same shapes far apart, machine-learned potential, ±0.1 kcal/mol):

thiophene (c1ccsc1) and acetonitrile (CC#N), S···H

{"distance_angstrom": 2.54, "energy_kcal_per_mol": -2.2}
{"distance_angstrom": 2.74, "energy_kcal_per_mol": -3.7}
{"distance_angstrom": 2.94, "energy_kcal_per_mol": -4.1}
{"distance_angstrom": 3.14, "energy_kcal_per_mol": -3.9}
{"distance_angstrom": 3.34, "energy_kcal_per_mol": -3.5}
{"distance_angstrom": 3.64, "energy_kcal_per_mol": -2.7}
{"distance_angstrom": 3.94, "energy_kcal_per_mol": -2.1}
{"distance_angstrom": 4.44, "energy_kcal_per_mol": -1.4}
{"distance_angstrom": 4.94, "energy_kcal_per_mol": -0.9}
{"distance_angstrom": 5.94, "energy_kcal_per_mol": -0.4}
{"distance_angstrom": 6.94, "energy_kcal_per_mol": -0.2}
{"distance_angstrom": 8.94, "energy_kcal_per_mol": -0.1}

CC(=O)OCP and bromomethane (CBr), C···Br

{"distance_angstrom": 3.11, "energy_kcal_per_mol": -2.4}
{"distance_angstrom": 3.31, "energy_kcal_per_mol": -4.5}
{"distance_angstrom": 3.51, "energy_kcal_per_mol": -4.9}
{"distance_angstrom": 3.71, "energy_kcal_per_mol": -4.7}
{"distance_angstrom": 3.91, "energy_kcal_per_mol": -4.1}
{"distance_angstrom": 4.21, "energy_kcal_per_mol": -3.2}
{"distance_angstrom": 4.51, "energy_kcal_per_mol": -2.4}
{"distance_angstrom": 5.01, "energy_kcal_per_mol": -1.5}
{"distance_angstrom": 5.51, "energy_kcal_per_mol": -1.0}
{"distance_angstrom": 6.51, "energy_kcal_per_mol": -0.4}
{"distance_angstrom": 7.51, "energy_kcal_per_mol": -0.2}
{"distance_angstrom": 9.51, "energy_kcal_per_mol": -0.1}